Conformers (calculated, isolated molecules, atoms numbered as in the SMILES, hydrogens last, ±0.1 kcal/mol)

**O=[N+]([O-])C/C=C/Cc1ccccc1**

conformer	shape	ΔE (kcal/mol)
1	O1-N2-C4-C5 -72°; N2-C4-C5-C6 -115°; C5-C6-C7-C8 -1°; C6-C7-C8-C9 -84°	0.00
2	O1-N2-C4-C5 -56°; N2-C4-C5-C6 -116°; C5-C6-C7-C8 -119°; C6-C7-C8-C9 -120°	0.17
3	O1-N2-C4-C5 -60°; N2-C4-C5-C6 -115°; C5-C6-C7-C8 -118°; C6-C7-C8-C9 -115°	0.19
4	O1-N2-C4-C5 64°; N2-C4-C5-C6 116°; C5-C6-C7-C8 -119°; C6-C7-C8-C9 79°	0.32
5	O1-N2-C4-C5 -89°; N2-C4-C5-C6 0°; C5-C6-C7-C8 0°; C6-C7-C8-C9 -90°	0.93

**O=[N+]([O-])C/C=C\Cc1ccccc1**

conformer	shape	ΔE (kcal/mol)
1	O1-N2-C4-C5 84°; N2-C4-C5-C6 106°; C5-C6-C7-C8 -120°; C6-C7-C8-C9 -102°	0.00
2	O1-N2-C4-C5 -100°; N2-C4-C5-C6 103°; C5-C6-C7-C8 -119°; C6-C7-C8-C9 -99°	0.02
3	O1-N2-C4-C5 -90°; N2-C4-C5-C6 -93°; C5-C6-C7-C8 -120°; C6-C7-C8-C9 60°	0.81